# Bond lengths and angles (calculated, isolated molecules, atoms numbered as in the SMILES, hydrogens last)

## CSC[C@H]1CCCOC1

bond	length (Å)
C1-S2	1.800
S2-C3	1.807
C3-C4	1.522
C4-C5	1.528
C5-C6	1.525
C6-C7	1.518
C7-O8	1.416
O8-C9	1.415
C9-C4	1.522

angle	value (degrees)
C1-S2-C3	99.8
S2-C3-C4	116.1
C3-C4-C5	110.3
C3-C4-C9	112.0
C5-C4-C9	109.1
C4-C5-C6	110.4
C5-C6-C7	109.9
C6-C7-O8	111.4
C7-O8-C9	111.5
O8-C9-C4	111.8

## CCc1cc(S)ccn1

bond	length (Å)
C1-C2	1.527
C2-C3	1.502
C3:C4	1.392
C4:C5	1.393
C5-S6	1.756
C5:C7	1.391
C7:C8	1.388
C8:N9	1.333
N9:C3	1.340

angle	value (degrees)
C1-C2-C3	111.2
C2-C3-C4	121.2
C2-C3-N9	116.2
C4-C3-N9	122.6
C3-C4-C5	119.4
C4-C5-S6	118.4
C4-C5-C7	118.2
S6-C5-C7	123.4
C5-C7-C8	118.1
C7-C8-N9	124.4
C8-N9-C3	117.3

## CN(C)c1cccc(/C=C\C(N)=O)c1

bond	length (Å)
C1-N2	1.448
N2-C3	1.450
N2-C4	1.387
C4:C5	1.407
C5:C6	1.388
C6:C7	1.388
C7:C8	1.396
C8-C9	1.473
C9=C10	1.339
C10-C11	1.495
C11-N12	1.361
C11=O13	1.218
C8:C14	1.394
C14:C4	1.403

angle	value (degrees)
C1-N2-C3	115.7
C1-N2-C4	117.6
C3-N2-C4	117.7
N2-C4-C5	121.4
N2-C4-C14	120.9
C5-C4-C14	117.7
C4-C5-C6	120.6
C5-C6-C7	121.2
C6-C7-C8	119.1
C7-C8-C9	119.8
C7-C8-C14	119.9
C9-C8-C14	120.3
C8-C9-C10	126.4
C9-C10-C11	126.2

## C=C(C)CO/C=C\Cc1ccccc1

bond	length (Å)
C1=C2	1.334
C2-C3	1.498
C2-C4	1.502
C4-O5	1.427
O5-C6	1.364
C6=C7	1.332
C7-C8	1.497
C8-C9	1.514
C9:C10	1.395
C10:C11	1.391
C11:C12	1.390
C12:C13	1.391
C13:C14	1.390
C14:C9	1.395

angle	value (degrees)
C1-C2-C3	123.3
C1-C2-C4	120.6
C3-C2-C4	116.1
C2-C4-O5	111.8
C4-O5-C6	113.4
O5-C6-C7	122.3
C6-C7-C8	124.5
C7-C8-C9	113.5
C8-C9-C10	121.3
C8-C9-C14	120.2
C10-C9-C14	118.5
C9-C10-C11	120.8
C10-C11-C12	120.3
C11-C12-C13	119.5

## COC(=O)c1c[nH]c2ccccc12

bond	length (Å)
C1-O2	1.430
O2-C3	1.350
C3=O4	1.209
C3-C5	1.457
C5:C6	1.373
C6:N7	1.364
N7:C8	1.381
C8:C9	1.394
C9:C10	1.384
C10:C11	1.406
C11:C12	1.383
C12:C13	1.401
C13:C5	1.438
C13:C8	1.408

angle	value (degrees)
C1-O2-C3	114.1
O2-C3-O4	123.0
O2-C3-C5	112.2
O4-C3-C5	124.8
C3-C5-C6	126.6
C3-C5-C13	126.3
C6-C5-C13	107.1
C5-C6-N7	109.3
C6-N7-C8	109.6
N7-C8-C9	129.9
N7-C8-C13	107.5
C9-C8-C13	122.6
C8-C9-C10	117.0
C9-C10-C11	121.3

## O=S(=O)(N[C@@H]1C[C@@H]2CCC[C@@H]2C1)c1cnc2cnncc2c1

bond	length (Å)
O1=S2	1.425
S2=O3	1.424
S2-N4	1.619
N4-C5	1.460
C5-C6	1.524
C6-C7	1.533
C7-C8	1.534
C8-C9	1.528
C9-C10	1.529
C10-C11	1.535
C11-C12	1.534
S2-C13	1.769
C13:C14	1.419
C14:N15	1.313
N15:C16	1.360
C16:C17	1.420
C17:N18	1.308
N18:N19	1.368
N19:C20	1.307
C20:C21	1.420
C21:C22	1.410
C12-C5	1.528
C22:C13	1.369
C11-C7	1.568
C21:C16	1.398

angle	value (degrees)
O1-S2-O3	122.8
O1-S2-N4	106.0
O1-S2-C13	107.4
O3-S2-N4	107.8
O3-S2-C13	106.0
N4-S2-C13	105.8
S2-N4-C5	121.7
N4-C5-C6	112.6
N4-C5-C12	115.3
C6-C5-C12	102.5
C5-C6-C7	104.1
C6-C7-C8	114.0
C6-C7-C11	105.4
C8-C7-C11	105.4